Tautomers, calculated (isolated molecules, 298.15 K, ±1 kcal/mol):

tautomer A: tautomer B; ΔH (A to B) (kcal/mol); ΔG (A to B) (kcal/mol); B at equilibrium (%)
COC(=O)C1C(COC(=O)Oc2ncn[nH]2)CCCCCN1C#N: COC(=O)C1C(COC(=O)Oc2nnc[nH]2)CCCCCN1C#N; 7.4; 6.6; <1
COC(=O)C1C(COC(=O)Oc2ncn[nH]2)CCCCCN1C#N: COC(O)=C1C(COC(=O)Oc2ncn[nH]2)CCCCCN1C#N; 25.0; 24.3; <1
COC(=O)C1C(COC(=O)Oc2ncn[nH]2)CCCCCN1C#N: COC(=O)C1C(COC(=O)Oc2nc[nH]n2)CCCCCN1C#N; 2.7; 2.6; 1
COC(=O)C1C(COC(=O)Oc2ncn[nH]2)CCCCCN1C#N: COC(O)=C1C(COC(=O)Oc2nnc[nH]2)CCCCCN1C#N; 29.0; 28.1; <1